## Computed enthalpies of isomers of C8H15NO2 (isolated molecules, 298.15 K, machine-learned potential, ±0.2 kcal/mol)

isomer: relative enthalpy (kcal/mol)
CC(=O)OC/C=N\CC(C)C: 3.1
CC(=O)OC/C=N/CC(C)C: 0.0